## Enthalpies of homolysis of COC(=O)C1CCN1 (computed, gas phase, 298.15 K, from a machine-learned potential, ±0.5 kcal/mol)

| bond | radicals formed | enthalpy of homolysis (kcal/mol) |
| --- | --- | --- |
| C-H | COC(=O)C1[CH]CN1 + [H] | 101.5 |
| C-O | C[O] + O=[C]C1CCN1 | 99.9 |
| C-H | [CH2]OC(=O)C1CCN1 + [H] | 99.5 |
| N-H | COC(=O)C1CC[N]1 + [H] | 97.0 |
| C-H | COC(=O)C1C[CH]N1 + [H] | 94.9 |
| C-C | CO[C]=O + [CH]1CCN1 | 90.5 |
| C-O | [CH3] + [O]C(=O)C1CCN1 | 87.8 |
| C-H | COC(=O)[C]1CCN1 + [H] | 84.2 |